# Conformers, calculated (isolated molecules, atoms numbered as in the SMILES, hydrogens last, ±0.1 kcal/mol)

## COc1ccc2ccc(N(C)C)cc2n1

conformer,shape,relative energy (kcal/mol)
1,C1-O2-C3-C4 -179°; C8-C9-N10-C11 23°,0.00
2,C1-O2-C3-C4 1°; C8-C9-N10-C11 25°,5.55

## C=C[C@H](C)O/C=C\OC

conformer,shape,relative energy (kcal/mol)
1,C1-C2-C3-C4 -119°; C2-C3-O5-C6 -69°; C3-O5-C6-C7 -157°; C6-C7-O8-C9 17°,0.00
2,C1-C2-C3-C4 106°; C2-C3-O5-C6 -72°; C3-O5-C6-C7 -5°; C6-C7-O8-C9 140°,0.07
3,C1-C2-C3-C4 -119°; C2-C3-O5-C6 -67°; C3-O5-C6-C7 -163°; C6-C7-O8-C9 168°,0.18
4,C1-C2-C3-C4 113°; C2-C3-O5-C6 -77°; C3-O5-C6-C7 -169°; C6-C7-O8-C9 14°,0.37
5,C1-C2-C3-C4 123°; C2-C3-O5-C6 -165°; C3-O5-C6-C7 -146°; C6-C7-O8-C9 9°,0.46

## COC[C@H](F)[S@](C)=O

conformer,shape,relative energy (kcal/mol)
1,C1-O2-C3-C4 -169°; O2-C3-C4-F5 -175°; C3-C4-S6-C7 162°,0.00
2,C1-O2-C3-C4 173°; O2-C3-C4-F5 -71°; C3-C4-S6-C7 164°,0.60
3,C1-O2-C3-C4 -180°; O2-C3-C4-F5 -80°; C3-C4-S6-C7 60°,0.93
4,C1-O2-C3-C4 -179°; O2-C3-C4-F5 56°; C3-C4-S6-C7 72°,0.95
5,C1-O2-C3-C4 88°; O2-C3-C4-F5 -68°; C3-C4-S6-C7 166°,1.17

## COC[C@H](F)[S@@](C)=O

conformer,shape,relative energy (kcal/mol)
1,C1-O2-C3-C4 175°; O2-C3-C4-F5 64°; C3-C4-S6-C7 -171°,0.00
2,C1-O2-C3-C4 180°; O2-C3-C4-F5 -73°; C3-C4-S6-C7 -178°,0.17
3,C1-O2-C3-C4 -173°; O2-C3-C4-F5 -163°; C3-C4-S6-C7 -86°,0.27
4,C1-O2-C3-C4 78°; O2-C3-C4-F5 -77°; C3-C4-S6-C7 -176°,0.90

## O=NOCCC(=O)O

conformer,shape,relative energy (kcal/mol)
1,O1-N2-O3-C4 -178°; N2-O3-C4-C5 123°; O3-C4-C5-C6 -68°; C4-C5-C6-O7 -19°; C5-C6-O8-H13 179°,0.00
2,O1-N2-O3-C4 178°; N2-O3-C4-C5 -94°; O3-C4-C5-C6 -176°; C4-C5-C6-O7 2°; C5-C6-O8-H13 -180°,0.24
3,O1-N2-O3-C4 178°; N2-O3-C4-C5 -93°; O3-C4-C5-C6 -67°; C4-C5-C6-O7 -30°; C5-C6-O8-H13 178°,0.47
4,O1-N2-O3-C4 -180°; N2-O3-C4-C5 -179°; O3-C4-C5-C6 -179°; C4-C5-C6-O7 1°; C5-C6-O8-H13 180°,0.80

## CS[C@@H]1CC[C@H](C#N)CC1

conformer,shape,relative energy (kcal/mol)
1,C1-S2-C3-C4 64°; S2 on C3 equatorial; C7 on C6 axial,0.00
2,C1-S2-C3-C4 -69°; S2 on C3 equatorial; C7 on C6 axial,0.07
3,C1-S2-C3-C4 -165°; S2 on C3 axial; C7 on C6 equatorial,0.50
4,C1-S2-C3-C4 92°; S2 on C3 axial; C7 on C6 equatorial,4.80
5,C1-S2-C3-C4 -166°,5.42